# Computed conformers (gas phase, atoms numbered as in the SMILES, hydrogens last, from a machine-learned potential, ±0.004 eV)

## CP(C)c1cccc2ncc(CC[C@H]3CSCN3)nc12

| conformer | shape | energy above the lowest (eV) |
| --- | --- | --- |
| 1 | C1-P2-C4-C5 -7°; C10-C11-C12-C13 88°; C11-C12-C13-C14 64°; C12-C13-C14-C15 59° | 0.000 |
| 2 | C1-P2-C4-C5 -8°; C10-C11-C12-C13 161°; C11-C12-C13-C14 -70°; C12-C13-C14-C15 174° | 0.001 |
| 3 | C1-P2-C4-C5 -127°; C10-C11-C12-C13 145°; C11-C12-C13-C14 -63°; C12-C13-C14-C15 178° | 0.044 |
| 4 | C1-P2-C4-C5 -130°; C10-C11-C12-C13 -147°; C11-C12-C13-C14 61°; C12-C13-C14-C15 57° | 0.082 |
| 5 | C1-P2-C4-C5 -128°; C10-C11-C12-C13 -163°; C11-C12-C13-C14 -180°; C12-C13-C14-C15 174° | 0.092 |

## CP(C)c1cccc2ncnc(C(F)F)c12

| conformer | shape | energy above the lowest (eV) |
| --- | --- | --- |
| 1 | C1-P2-C4-C5 -39°; N11-C12-C13-F14 -10° | 0.000 |
| 2 | C1-P2-C4-C5 3°; N11-C12-C13-F14 -108° | 0.085 |

## CP(C)c1ccccc1C(=O)[C@H](/C=N\O)c1noc(NO)n1

| conformer | shape | energy above the lowest (eV) |
| --- | --- | --- |
| 1 | C1-P2-C4-C5 -51°; C8-C9-C10-O11 57°; C9-C10-C12-C13 163°; C10-C12-C13-N14 162°; C13-N14-O15-H35 -179° | 0.000 |
| 2 | C1-P2-C4-C5 -8°; C8-C9-C10-O11 -121°; C9-C10-C12-C13 -154°; C10-C12-C13-N14 73°; C13-N14-O15-H35 -178° | 0.011 |
| 3 | C1-P2-C4-C5 -126°; C8-C9-C10-O11 -142°; C9-C10-C12-C13 -148°; C10-C12-C13-N14 76°; C13-N14-O15-H35 -178° | 0.029 |
| 4 | C1-P2-C4-C5 -4°; C8-C9-C10-O11 -156°; C9-C10-C12-C13 177°; C10-C12-C13-N14 133°; C13-N14-O15-H35 -178° | 0.066 |
| 5 | C1-P2-C4-C5 -14°; C8-C9-C10-O11 -35°; C9-C10-C12-C13 -124°; C10-C12-C13-N14 65°; C13-N14-O15-H35 -180° | 0.105 |

## CP(C)c1ccccc1C(=O)Oc1ccccc1

| conformer | shape | energy above the lowest (eV) |
| --- | --- | --- |
| 1 | C1-P2-C4-C5 98°; C8-C9-C10-O11 -158°; C9-C10-O12-C13 -179°; C10-O12-C13-C14 126° | 0.000 |
| 2 | C1-P2-C4-C5 2°; C8-C9-C10-O11 -164°; C9-C10-O12-C13 -180°; C10-O12-C13-C14 -121° | 0.004 |
| 3 | C1-P2-C4-C5 12°; C8-C9-C10-O11 -36°; C9-C10-O12-C13 173°; C10-O12-C13-C14 -90° | 0.029 |
| 4 | C1-P2-C4-C5 124°; C8-C9-C10-O11 -38°; C9-C10-O12-C13 174°; C10-O12-C13-C14 -144° | 0.054 |
| 5 | C1-P2-C4-C5 -145°; C8-C9-C10-O11 -127°; C9-C10-O12-C13 -178°; C10-O12-C13-C14 70° | 0.130 |